# Bond strengths, calculated (gas phase, 298.15 K, some bonds left out, from a machine-learned potential, ±0.5 kcal/mol)

## C=CC(O)C(F)(F)F

{"bond": "C-F", "radicals_formed": "C=CC(O)[C](F)F + [F]", "bond_dissociation_enthalpy_kcal_per_mol": 127.5}
{"bond": "C-H", "radicals_formed": "[CH]=CC(O)C(F)(F)F + [H]", "bond_dissociation_enthalpy_kcal_per_mol": 112.0}
{"bond": "C-H", "radicals_formed": "C=[C]C(O)C(F)(F)F + [H]", "bond_dissociation_enthalpy_kcal_per_mol": 110.4}
{"bond": "O-H", "radicals_formed": "C=CC([O])C(F)(F)F + [H]", "bond_dissociation_enthalpy_kcal_per_mol": 109.2}
{"bond": "C-C", "radicals_formed": "[CH]=C + O[CH]C(F)(F)F", "bond_dissociation_enthalpy_kcal_per_mol": 97.3}
{"bond": "C-H", "radicals_formed": "C=C[C](O)C(F)(F)F + [H]", "bond_dissociation_enthalpy_kcal_per_mol": 82.4}
{"bond": "C-O", "radicals_formed": "C=C[CH]C(F)(F)F + [OH]", "bond_dissociation_enthalpy_kcal_per_mol": 80.6}
{"bond": "C-C", "radicals_formed": "C=C[CH]O + F[C](F)F", "bond_dissociation_enthalpy_kcal_per_mol": 79.2}

## COC(=O)c1cccc2c1CCC2

{"bond": "C-H", "radicals_formed": "COC(=O)c1[c]ccc2c1CCC2 + [H]", "bond_dissociation_enthalpy_kcal_per_mol": 113.5}
{"bond": "C-H", "radicals_formed": "COC(=O)c1c[c]cc2c1CCC2 + [H]", "bond_dissociation_enthalpy_kcal_per_mol": 112.9}
{"bond": "C-H", "radicals_formed": "COC(=O)c1cc[c]c2c1CCC2 + [H]", "bond_dissociation_enthalpy_kcal_per_mol": 112.5}
{"bond": "C-C", "radicals_formed": "CO[C]=O + [c]1cccc2c1CCC2", "bond_dissociation_enthalpy_kcal_per_mol": 107.6}
{"bond": "C-O", "radicals_formed": "C[O] + O=[C]c1cccc2c1CCC2", "bond_dissociation_enthalpy_kcal_per_mol": 99.6}
{"bond": "C-H", "radicals_formed": "COC(=O)c1cccc2c1C[CH]C2 + [H]", "bond_dissociation_enthalpy_kcal_per_mol": 96.9}
{"bond": "C-H", "radicals_formed": "COC(=O)c1cccc2c1CC[CH]2 + [H]", "bond_dissociation_enthalpy_kcal_per_mol": 86.8}
{"bond": "C-O", "radicals_formed": "[CH3] + [O]C(=O)c1cccc2c1CCC2", "bond_dissociation_enthalpy_kcal_per_mol": 86.7}
{"bond": "C-H", "radicals_formed": "COC(=O)c1cccc2c1[CH]CC2 + [H]", "bond_dissociation_enthalpy_kcal_per_mol": 86.3}

## O=C1C=CCC(C2CC2)C1

{"bond": "C-H", "radicals_formed": "O=C1[C]=CCC(C2CC2)C1 + [H]", "bond_dissociation_enthalpy_kcal_per_mol": 113.0}
{"bond": "C-H", "radicals_formed": "O=C1C=CCC(C2[CH]C2)C1 + [H]", "bond_dissociation_enthalpy_kcal_per_mol": 109.0}
{"bond": "C-H", "radicals_formed": "O=C1C=[C]CC(C2CC2)C1 + [H]", "bond_dissociation_enthalpy_kcal_per_mol": 108.2}
{"bond": "C-H", "radicals_formed": "O=C1C=CCC([C]2CC2)C1 + [H]", "bond_dissociation_enthalpy_kcal_per_mol": 106.7}
{"bond": "C-C", "radicals_formed": "O=C1C=CC[CH]C1 + [CH]1CC1", "bond_dissociation_enthalpy_kcal_per_mol": 98.0}
{"bond": "C-H", "radicals_formed": "O=C1C=CC[C](C2CC2)C1 + [H]", "bond_dissociation_enthalpy_kcal_per_mol": 96.1}
{"bond": "C-H", "radicals_formed": "O=C1[CH]C(C2CC2)CC=C1 + [H]", "bond_dissociation_enthalpy_kcal_per_mol": 93.2}
{"bond": "C-H", "radicals_formed": "O=C1C=C[CH]C(C2CC2)C1 + [H]", "bond_dissociation_enthalpy_kcal_per_mol": 83.3}

## COCOC(=O)C(O)C(C)=O

{"bond": "O-H", "radicals_formed": "COCOC(=O)C([O])C(C)=O + [H]", "bond_dissociation_enthalpy_kcal_per_mol": 108.2}
{"bond": "C-H", "radicals_formed": "CO[CH]OC(=O)C(O)C(C)=O + [H]", "bond_dissociation_enthalpy_kcal_per_mol": 99.1}
{"bond": "C-H", "radicals_formed": "[CH2]OCOC(=O)C(O)C(C)=O + [H]", "bond_dissociation_enthalpy_kcal_per_mol": 98.7}
{"bond": "C-O", "radicals_formed": "COC[O] + CC(=O)C(O)[C]=O", "bond_dissociation_enthalpy_kcal_per_mol": 96.4}
{"bond": "C-H", "radicals_formed": "[CH2]C(=O)C(O)C(=O)OCOC + [H]", "bond_dissociation_enthalpy_kcal_per_mol": 96.0}
{"bond": "C-O", "radicals_formed": "[CH2]OC + CC(=O)C(O)C([O])=O", "bond_dissociation_enthalpy_kcal_per_mol": 91.3}
{"bond": "C-O", "radicals_formed": "C[O] + [CH2]OC(=O)C(O)C(C)=O", "bond_dissociation_enthalpy_kcal_per_mol": 90.0}
{"bond": "C-O", "radicals_formed": "COCOC(=O)[CH]C(C)=O + [OH]", "bond_dissociation_enthalpy_kcal_per_mol": 88.0}
{"bond": "C-C", "radicals_formed": "COCOC(=O)C(O)[C]=O + [CH3]", "bond_dissociation_enthalpy_kcal_per_mol": 86.6}
{"bond": "C-O", "radicals_formed": "[CH3] + CC(=O)C(O)C(=O)OC[O]", "bond_dissociation_enthalpy_kcal_per_mol": 83.5}
{"bond": "C-H", "radicals_formed": "COCOC(=O)[C](O)C(C)=O + [H]", "bond_dissociation_enthalpy_kcal_per_mol": 77.8}
{"bond": "C-C", "radicals_formed": "COCO[C]=O + CC(=O)[CH]O", "bond_dissociation_enthalpy_kcal_per_mol": 71.1}
{"bond": "C-C", "radicals_formed": "COCOC(=O)[CH]O + C[C]=O", "bond_dissociation_enthalpy_kcal_per_mol": 67.5}